Deprotonation enthalpies of COC=CC1CC1CC#N (computed, isolated molecules, 298.15 K, from a machine-learned potential, ±0.5 kcal/mol)

ion formed,atom,deprotonation enthalpy (kcal/mol)
COC=CC1CC1[CH-]C#N,C,370.4